**Isomers of C4H7F3NO2P, computed (isolated molecules, 298.15 K, from a machine-learned potential, ±2 kJ/mol)**

| isomer | relative enthalpy (kJ/mol) |
| --- | --- |
| CP(C)N(C(=O)O)C(F)(F)F | 0.0 |
| CC(=O)N[P@@H]COC(F)(F)F | 59.7 |